## Conformers, calculated (isolated molecules, atoms numbered as in the SMILES, hydrogens last, ±0.1 kcal/mol)

### NC(=O)N(O/C=C/n1ccnc1)c1nc(F)no1

conformer: shape | ΔE (kcal/mol)
1: H19-N1-C2-O3 178°; N1-C2-N4-O5 -171°; C2-N4-O5-C6 -85°; N4-O5-C6-C7 -121°; C6-C7-N8-C9 4°; hydrogen bond N1-H···N14 2.00 Å | 0.00
2: H19-N1-C2-O3 4°; N1-C2-N4-O5 -171°; C2-N4-O5-C6 -86°; N4-O5-C6-C7 -128°; C6-C7-N8-C9 -153°; hydrogen bond N1-H···N14 2.00 Å | 0.66
3: H19-N1-C2-O3 -6°; N1-C2-N4-O5 -172°; C2-N4-O5-C6 -93°; N4-O5-C6-C7 0°; C6-C7-N8-C9 14°; hydrogen bond N1-H···N14 1.99 Å | 1.21
4: H19-N1-C2-O3 173°; N1-C2-N4-O5 171°; C2-N4-O5-C6 93°; N4-O5-C6-C7 0°; C6-C7-N8-C9 133°; hydrogen bond N1-H···N14 1.99 Å | 1.23

### COc1cc(O)ccc1C(=O)O

1: C1-O2-C3-C4 -1°; C4-C5-O6-H17 180°; C8-C9-C10-O11 0°; C9-C10-O12-H20 0° | 0.00
2: C1-O2-C3-C4 -1°; C4-C5-O6-H17 -1°; C8-C9-C10-O11 -1°; C9-C10-O12-H20 1° | 1.00
3: C1-O2-C3-C4 -1°; C4-C5-O6-H17 -180°; C8-C9-C10-O11 174°; C9-C10-O12-H20 179° | 2.21

### O=C(CCl)[C@@H]1CO1

1: O1-C2-C3-Cl4 90°; O1-C2-C5-C6 -143° | 0.00
2: O1-C2-C3-Cl4 9°; O1-C2-C5-C6 -123° | 0.10
3: O1-C2-C3-Cl4 123°; O1-C2-C5-C6 37° | 1.53
4: O1-C2-C3-Cl4 -123°; O1-C2-C5-C6 -53° | 2.59

### O=C(OCOC(F)(F)F)n1nnnc1F

1: O1-C2-O3-C4 -3°; C2-O3-C4-O5 -79°; O3-C4-O5-C6 -86°; C4-O5-C6-F7 179°; O1-C2-N10-N11 -178° | 0.00
2: O1-C2-O3-C4 5°; C2-O3-C4-O5 80°; O3-C4-O5-C6 85°; C4-O5-C6-F7 -180°; O1-C2-N10-N11 3° | 0.73
3: O1-C2-O3-C4 -1°; C2-O3-C4-O5 -176°; O3-C4-O5-C6 90°; C4-O5-C6-F7 -57°; O1-C2-N10-N11 180° | 1.43
4: O1-C2-O3-C4 5°; C2-O3-C4-O5 80°; O3-C4-O5-C6 -152°; C4-O5-C6-F7 -178°; O1-C2-N10-N11 -179° | 1.63

### NC(=O)CNc1cccc(Cl)c1

1: H13-N1-C2-O3 -173°; N1-C2-C4-N5 -21°; C2-C4-N5-C6 -84°; C4-N5-C6-C7 20° | 0.00
2: H13-N1-C2-O3 6°; N1-C2-C4-N5 19°; C2-C4-N5-C6 84°; C4-N5-C6-C7 162° | 0.19

### CC#CC[C@@H](N)CC(=O)O

1: C3-C4-C5-N6 -58°; C4-C5-N6-H17 -69°; C4-C5-C7-C8 172°; C5-C7-C8-O9 -142°; C7-C8-O10-H21 -3°; hydrogen bond O10-H···N6 1.79 Å | 0.00
2: C3-C4-C5-N6 61°; C4-C5-N6-H17 -164°; C4-C5-C7-C8 -57°; C5-C7-C8-O9 140°; C7-C8-O10-H21 6°; hydrogen bond O10-H···N6 1.79 Å | 0.11
3: C3-C4-C5-N6 57°; C4-C5-N6-H17 -63°; C4-C5-C7-C8 171°; C5-C7-C8-O9 -145°; C7-C8-O10-H21 -2°; hydrogen bond O10-H···N6 1.79 Å | 0.34
4: C3-C4-C5-N6 62°; C4-C5-N6-H17 -170°; C4-C5-C7-C8 176°; C5-C7-C8-O9 -1°; C7-C8-O10-H21 -180° | 0.55
5: C3-C4-C5-N6 178°; C4-C5-N6-H17 -173°; C4-C5-C7-C8 176°; C5-C7-C8-O9 1°; C7-C8-O10-H21 -180° | 0.71